## Bond strengths (calculated, isolated molecules, 298.15 K, machine-learned potential, ±0.02 eV)

### CC(C)C1CNCC1F

bond	radicals formed	bond dissociation enthalpy (eV)
C-C	methyl radical, [CH3] + C[CH]C1CNCC1F	3.832
C-C	isopropyl radical, C[CH]C + FC1[CH]CNC1	3.783
C-F	CC(C)C1[CH]CNC1 + fluorine atom, [F]	4.914
C-H	[CH2]C(C)C1CNCC1F + hydrogen atom, [H]	4.405
C-H	C[C](C)C1CNCC1F + hydrogen atom, [H]	4.217
C-H	CC(C)[C]1CNCC1F + hydrogen atom, [H]	4.172
C-H	CC(C)C1[CH]NCC1F + hydrogen atom, [H]	3.984
N-H	CC(C)C1C[N]CC1F + hydrogen atom, [H]	3.999
C-H	CC(C)C1CN[CH]C1F + hydrogen atom, [H]	3.941
C-H	CC(C)C1CNC[C]1F + hydrogen atom, [H]	4.331

### Fc1cccc(F)n1

bond	radicals formed	bond dissociation enthalpy (eV)
C-F	fluorine atom, [F] + Fc1ccc[c]n1	5.496
C-H	Fc1[c]ccc(F)n1 + hydrogen atom, [H]	5.059
C-H	Fc1c[c]cc(F)n1 + hydrogen atom, [H]	4.931

### C=CC(Br)N=C=O

bond	radicals formed	bond dissociation enthalpy (eV)
C-C	vinyl radical, [CH]=C + O=C=N[CH]Br	4.093
C-Br	C=C[CH]N=C=O + bromine atom, [Br]	2.171
C-N	C=C[CH]Br + [N]=C=O	3.280
C-H	[CH]=CC(Br)N=C=O + hydrogen atom, [H]	4.897
C-H	C=[C]C(Br)N=C=O + hydrogen atom, [H]	4.737
C-H	C=C[C](Br)N=C=O + hydrogen atom, [H]	3.499

### NCc1cnc(O)cn1

bond	radicals formed	bond dissociation enthalpy (eV)
C-N	amino radical, [NH2] + [CH2]c1cnc(O)cn1	3.206
C-C	[CH2]N + Oc1cn[c]cn1	4.070
C-O	NCc1cn[c]cn1 + hydroxyl radical, [OH]	4.931
N-H	[NH]Cc1cnc(O)cn1 + hydrogen atom, [H]	4.318
C-H	N[CH]c1cnc(O)cn1 + hydrogen atom, [H]	3.340
C-H	NCc1[c]nc(O)cn1 + hydrogen atom, [H]	4.702
O-H	NCc1cnc([O])cn1 + hydrogen atom, [H]	4.090
C-H	NCc1cnc(O)[c]n1 + hydrogen atom, [H]	4.669

### CN=CCCO

bond	radicals formed	bond dissociation enthalpy (eV)
C-N	methyl radical, [CH3] + [N]=CCCO	3.295
C-C	[CH]=NC + [CH2]CO	4.040
C-C	[CH2]C=NC + [CH2]O	3.406
C-O	[CH2]CC=NC + hydroxyl radical, [OH]	4.243
C-H	[CH2]N=CCCO + hydrogen atom, [H]	3.884
C-H	CN=[C]CCO + hydrogen atom, [H]	4.217
C-H	CN=C[CH]CO + hydrogen atom, [H]	3.872
C-H	CN=CC[CH]O + hydrogen atom, [H]	4.094
O-H	CN=CCC[O] + hydrogen atom, [H]	4.731

### Nc1c[nH]c(C=O)n1

bond	radicals formed	bond dissociation enthalpy (eV)
C-N	amino radical, [NH2] + O=Cc1n[c]c[nH]1	4.732
C-C	Nc1c[nH][c]n1 + formyl radical, [CH]=O	4.639
N-H	[NH]c1c[nH]c(C=O)n1 + hydrogen atom, [H]	3.852
C-H	Nc1[c][nH]c(C=O)n1 + hydrogen atom, [H]	4.952
N-H	NC1=C[N]C(C=O)=N1 + hydrogen atom, [H]	3.778
C-H	Nc1c[nH]c([C]=O)n1 + hydrogen atom, [H]	4.078

### CSC(C)F

bond	radicals formed	bond dissociation enthalpy (eV)
C-S	methyl radical, [CH3] + CC(F)[S]	3.249
C-S	C[S] + C[CH]F	3.202
C-C	CS[CH]F + methyl radical, [CH3]	3.841
C-F	C[CH]SC + fluorine atom, [F]	4.687
C-H	[CH2]SC(C)F + hydrogen atom, [H]	4.128
C-H	CS[C](C)F + hydrogen atom, [H]	4.115
C-H	[CH2]C(F)SC + hydrogen atom, [H]	4.452

### CCC(C)CCS

bond	radicals formed	bond dissociation enthalpy (eV)
C-C	methyl radical, [CH3] + [CH2]C(C)CCS	3.861
C-C	ethyl radical, [CH2]C + C[CH]CCS	3.752
C-C	CC[CH]CCS + methyl radical, [CH3]	3.810
C-C	C[CH]CC + [CH2]CS	3.737
C-C	[CH2]C(C)CC + [CH2]S	3.598
C-S	[CH2]CC(C)CC + sulfanyl radical, [SH]	3.240
C-H	[CH2]CC(C)CCS + hydrogen atom, [H]	4.373
C-H	C[CH]C(C)CCS + hydrogen atom, [H]	4.285
C-H	CC[C](C)CCS + hydrogen atom, [H]	4.195
C-H	[CH2]C(CC)CCS + hydrogen atom, [H]	4.385
C-H	CCC(C)[CH]CS + hydrogen atom, [H]	4.219
C-H	CCC(C)C[CH]S + hydrogen atom, [H]	4.039
S-H	CCC(C)CC[S] + hydrogen atom, [H]	3.767